## Computed acidities (isolated molecules, 298.15 K, ±0.5 kcal/mol)

### CP(C)(=O)CB(O)O

ion formed          atom  deprotonation enthalpy (kcal/mol)
CP(C)(=O)CB([O-])O  O     351.3

### CP(C)(=O)CC(N)=O

ion formed            atom  deprotonation enthalpy (kcal/mol)
CP(C)(=O)CC([NH-])=O  N     351.0
CP(C)(=O)[CH-]C(N)=O  C     353.6

### CP(C)(=O)CCC#N

ion formed          atom  deprotonation enthalpy (kcal/mol)
CP(C)(=O)C[CH-]C#N  C     360.4